Calculated positions (Å), a relaxed molecule. Atoms in no particular order

atom,x (Å),y (Å),z (Å)
H1,-0.794,1.513,2.650
C2,-2.136,1.270,-1.588
S3,-0.657,-1.291,-1.067
H4,1.839,0.265,0.879
H5,1.770,-1.288,2.747
H6,2.052,-2.316,-0.797
O7,-0.219,1.850,0.169
H8,-2.547,1.466,2.297
O9,-2.356,1.209,-0.193
S10,-1.974,-0.391,-2.318
H11,3.002,-0.873,-1.124
C12,-1.566,1.096,2.013
H13,-3.020,1.702,-2.047
H14,1.095,-0.924,-2.660
C15,-1.269,1.433,0.587
H16,1.914,-2.718,1.585
H17,-1.570,0.010,2.107
C18,1.863,-1.646,1.732
C19,2.047,-1.226,-0.729
C20,1.911,-0.803,0.702
C21,0.950,-0.645,-1.619
H22,0.924,0.440,-1.527
H23,-1.255,1.868,-1.798

Bonds of each atom but hydrogen, with their lengths:
C2: O9 1.414, S10 1.822, H13 1.086, H23 1.085
S3: S10 2.027, C21 1.818
O7: C15 1.205
O9: C2 1.414, C15 1.357
S10: C2 1.822, S3 2.027
C12: H1 1.084, H8 1.086, C15 1.495, H17 1.090
C15: O7 1.205, O9 1.357, C12 1.495
C18: H5 1.080, H16 1.083, C20 1.332
C19: H6 1.092, H11 1.092, C20 1.498, C21 1.527
C20: H4 1.085, C18 1.332, C19 1.498
C21: S3 1.818, H14 1.087, C19 1.527, H22 1.089

Double bonds: O7=C15, C18=C20

SMILES: C=CCCSSCOC(C)=O

Atoms in the order of the SMILES: C18, C20, C19, C21, S3, S10, C2, O9, C15, C12, O7